Computed geometry (isolated molecules, Å, at the energy minimum):

28
C13H13NO
C -4.116 0.182 2.622
C -1.281 2.638 2.128
C 2.204 0.393 -1.939
N -1.503 0.636 1.214
H -5.055 0.100 3.147
C 0.492 -0.988 -0.259
C 2.159 -1.003 -1.994
C 1.296 -1.696 -1.152
C -2.107 1.533 2.059
H 0.683 3.045 1.144
C 1.392 1.081 -1.060
C 0.518 0.403 -0.198
C -0.327 1.148 0.729
H -3.812 -0.673 2.032
H -3.726 2.114 3.323
C -0.164 2.399 1.293
H 1.417 2.162 -1.046
H -1.923 -0.217 0.893
H 1.248 -2.773 -1.164
H -0.141 -1.548 0.417
H -1.470 3.514 2.726
H 3.220 -3.474 -2.062
C -3.373 1.293 2.711
H 2.874 0.914 -2.607
H 3.640 -3.269 -3.775
C 2.933 -2.996 -3.000
O 2.990 -1.587 -2.897
H 1.933 -3.329 -3.285

Structure: C=Cc1ccc(-c2ccc(OC)cc2)[nH]1

17
C4H10O3
H -1.243 -1.561 -0.326
C -0.020 0.516 -0.060
O 1.242 -1.447 0.440
H -0.914 1.086 0.212
O -1.078 -1.512 0.621
H 0.254 -1.349 2.820
H -0.693 0.130 2.599
H 1.265 -1.484 -0.521
H -1.108 1.734 -2.116
C 0.082 -0.734 0.799
O -0.106 0.070 -1.400
H 0.665 1.793 -2.250
H 1.081 0.174 2.460
H -0.271 0.715 -3.309
C -0.211 1.142 -2.313
C 0.187 -0.415 2.268
H 0.868 1.141 0.079

Structure: COCC(C)(O)O